**Bonds broken and formed, calculated (gas phase, 298.15 K, bond dissociation enthalpies in kJ/mol, ±2 kJ/mol)**

COC(=O)C1CCC=C1B(O)O + OO (hydrogen peroxide) → COO (methyl hydroperoxide) + O=C(O)C1CCC=C1B(O)O; broken O-C in COC(=O)C1CCC=C1B(O)O 423.6, O-O in OO (hydrogen peroxide) 209.5; formed O-O in COO (methyl hydroperoxide) 184.3, C-O in O=C(O)C1CCC=C1B(O)O 456.1; ΔH 633.1 - 640.4 = -7.3 kJ/mol